# Computed electron affinities of radicals (gas phase, 298.15 K, ±0.5 kcal/mol)

| radical | anion | electron affinity (kcal/mol) |
| --- | --- | --- |
| O=C(O)[CH]c1cccc(Br)c1 | O=C(O)[CH-]c1cccc(Br)c1 | 54.7 |
| [O]C(=O)Cc1cccc(Br)c1 | O=C([O-])Cc1cccc(Br)c1 | 86.2 |